## Reaction energies (calculated, gas phase, 298.15 K, from a machine-learned potential, ±0.7 kcal/mol)

{"reaction": "CC(=O)Nc1cc(C=O)ccc1C(N)=O + OO → CC(=O)Nc1cc(C(=O)O)ccc1C(N)=O + O", "heat_of_reaction_kcal_per_mol": -86.4, "delta_g_kcal_per_mol": -84.9}
{"reaction": "CC(=O)Nc1cc(C=O)ccc1C(N)=O + ClCl → CC(=O)Nc1cc(C=O)cc(Cl)c1C(N)=O + Cl", "heat_of_reaction_kcal_per_mol": -25.3, "delta_g_kcal_per_mol": -24.7}
{"reaction": "CC(=O)Nc1cc(C)ccn1 + ClCl → CC(=O)Nc1cc(C)c(Cl)cn1 + Cl", "heat_of_reaction_kcal_per_mol": -29.1, "delta_g_kcal_per_mol": -28.0}
{"reaction": "CC(=O)Nc1cc(C)ccn1 + ClCl → CC(=O)Nc1nccc(C)c1Cl + Cl", "heat_of_reaction_kcal_per_mol": -25.8, "delta_g_kcal_per_mol": -24.0}
{"reaction": "CC(C)CNC(=O)CC#N + ClCl → CC(C)CNC(=O)C(Cl)C#N + Cl", "heat_of_reaction_kcal_per_mol": -20.0, "delta_g_kcal_per_mol": -19.3}
{"reaction": "CC(C)CNC(=O)CC#N + O → CC(C)CNC(=O)CC(N)=O", "heat_of_reaction_kcal_per_mol": -20.0, "delta_g_kcal_per_mol": -8.3}
{"reaction": "CS(=O)(=O)C(N)C(=O)OCC(=O)O + CN → CNC(=O)COC(=O)C(N)S(C)(=O)=O + O", "heat_of_reaction_kcal_per_mol": -9.3, "delta_g_kcal_per_mol": -8.9}
{"reaction": "CS(=O)(=O)C(N)C(=O)OCC(=O)O + C → CCOC(=O)C(N)S(C)(=O)=O + O=CO", "heat_of_reaction_kcal_per_mol": 5.7, "delta_g_kcal_per_mol": 3.0}